Calculated electron affinities of radicals (gas phase, 298.15 K, ±2 kJ/mol):

{"radical": "[CH2]C(=O)c1cnsc1", "anion": "[CH2-]C(=O)c1cnsc1", "electron_affinity_kj_per_mol": 224.5}
{"radical": "[CH2]C(=O)c1cnoc1", "anion": "[CH2-]C(=O)c1cnoc1", "electron_affinity_kj_per_mol": 226.4}
{"radical": "[CH2]C(=O)c1cnsn1", "anion": "[CH2-]C(=O)c1cnsn1", "electron_affinity_kj_per_mol": 230.0}
{"radical": "[CH2]C(=O)c1coc(Cl)c1C(F)(F)F", "anion": "[CH2-]C(=O)c1coc(Cl)c1C(F)(F)F", "electron_affinity_kj_per_mol": 232.5}
{"radical": "[CH2]C(=O)c1conn1", "anion": "[CH2-]C(=O)c1conn1", "electron_affinity_kj_per_mol": 233.0}
{"radical": "[CH2]C(=O)c1coc(S(=O)(=O)c2cncc3c2CCC3)c1", "anion": "[CH2-]C(=O)c1coc(S(=O)(=O)c2cncc3c2CCC3)c1", "electron_affinity_kj_per_mol": 248.3}
{"radical": "[CH2]C(=O)c1cnncn1", "anion": "[CH2-]C(=O)c1cnncn1", "electron_affinity_kj_per_mol": 254.7}
{"radical": "[CH2]C(=O)c1cnnnc1OC(F)(F)F", "anion": "[CH2-]C(=O)c1cnnnc1OC(F)(F)F", "electron_affinity_kj_per_mol": 289.1}